Proton affinities (calculated, isolated molecules, 298.15 K, machine-learned potential, ±0.5 kcal/mol)

COC(=O)COC(=O)NCC(N)=O:

ion formed: atom | proton affinity (kcal/mol)
COC(=O)COC(=[OH+])NCC(N)=O: O | 220.3
COC(=O)COC(=O)NCC(N)=[OH+]: O | 220.1
COC(=[OH+])COC(=O)NCC(N)=O: O | 218.3

O=CC1CCCOCC1:

O=CC1CCC[OH+]CC1: O | 210.2

ON=Cc1cnns1:

ON=Cc1c[nH+]ns1: N | 209.9
ON=Cc1cn[nH+]s1: N | 206.3
O[NH+]=Cc1cnns1: N | 193.1
[OH2+]N=Cc1cnns1: O | 167.0

O=CCCCCC[N+](=O)[O-]:

O=[N+]([O-])CCCCCC=[OH+]: O | 200.3

NCCCc1cccc(N)c1:

Nc1cccc(CCC[NH3+])c1: N | 231.7
NCCCc1cccc([NH3+])c1: N | 215.8

COC1OCOO1:

C[OH+]C1OCOO1: O | 188.0
COC1OC[OH+]O1: O | 174.2